## Isomers of C9H10N2O3, calculated (isolated molecules, 298.15 K, ±0.01 eV)

isomer	enthalpy above the lowest of these (eV)
CCc1ccc(/C=N/O)c([N+](=O)[O-])c1	0.000
CCc1ccc(/C=N\O)c([N+](=O)[O-])c1	0.100